Computed electron affinities of radicals (isolated molecules, 298.15 K, machine-learned potential, ±0.5 kcal/mol)

radical	anion	electron affinity (kcal/mol)
[NH]C(=O)c1cccc(CC(F)(F)F)c1	[NH-]C(=O)c1cccc(CC(F)(F)F)c1	74.2
[NH]C(=O)c1cccc(COC(F)(F)F)c1	[NH-]C(=O)c1cccc(COC(F)(F)F)c1	76.0
[NH]CCc1cccc(-c2ccc(F)cc2)c1	[NH-]CCc1cccc(-c2ccc(F)cc2)c1	27.8
[NH]CCc1cccc(S)c1	[NH-]CCc1cccc(S)c1	26.0
NCCc1cccc([S])c1	NCCc1cccc([S-])c1	56.4
[NH]Cc1cccc(C2CO2)c1	[NH-]Cc1cccc(C2CO2)c1	25.7
[NH]Cc1cccc(CC(N)=O)c1	[NH-]Cc1cccc(CC(N)=O)c1	32.8
NCc1cccc([CH]C(N)=O)c1	NCc1cccc([CH-]C(N)=O)c1	42.5
[NH]C(=O)Cc1cccc(CN)c1	[NH-]C(=O)Cc1cccc(CN)c1	71.5
[NH]Cc1cccc(CCO)c1	[NH-]Cc1cccc(CCO)c1	26.9
NCc1cccc(CC[O])c1	NCc1cccc(CC[O-])c1	50.9
[NH]Cc1cccc(CN)c1	[NH-]Cc1cccc(CN)c1	25.3
[NH]c1ccc(-c2cccc(CCO)c2)cc1	[NH-]c1ccc(-c2cccc(CCO)c2)cc1	46.3
Nc1ccc(-c2cccc(CC[O])c2)cc1	Nc1ccc(-c2cccc(CC[O-])c2)cc1	49.7
[NH]c1ccc(Cc2cccc(CCO)c2)cc1	[NH-]c1ccc(Cc2cccc(CCO)c2)cc1	41.2
Nc1ccc(Cc2cccc(CC[O])c2)cc1	Nc1ccc(Cc2cccc(CC[O-])c2)cc1	52.8
[NH]c1cccc(CCC(=O)O)c1	[NH-]c1cccc(CCC(=O)O)c1	45.7
Nc1cccc(C[CH]C(=O)O)c1	Nc1cccc(C[CH-]C(=O)O)c1	43.4
Nc1cccc(CCC([O])=O)c1	Nc1cccc(CCC(=O)[O-])c1	80.9
[NH]c1cccc(CCF)c1	[NH-]c1cccc(CCF)c1	42.3